# Reaction enthalpies from bond strengths, calculated (isolated molecules, 298.15 K, bond dissociation enthalpies in kJ/mol, ±2 kJ/mol)

O=S(=O)(O)CCCl + ClCl → O=S(=O)(O)C(Cl)CCl + Cl
Broken: C-H in O=S(=O)(O)CCCl 422, Cl-Cl in ClCl 242
Formed: C-Cl in O=S(=O)(O)C(Cl)CCl 330, H-Cl in Cl 431
ΔH = 664 - 761 = -97 kJ/mol